## Conformers of CS[C@@H]1C[C@@H](C(C)=O)C[C@H]2CC[C@H](C)[C@H]21, computed (gas phase, atoms numbered as in the SMILES, hydrogens last, ±0.4 kJ/mol)

conformer: shape | ΔE (kJ/mol)
1: C1-S2-C3-C4 -67°; C4-C5-C6-C7 -157°; S2 on C3 axial; C6 on C5 equatorial; C11 on C10 equatorial; C13 on C15 axial | 0.0
2: C1-S2-C3-C4 -69°; C4-C5-C6-C7 -60°; S2 on C3 axial; C6 on C5 equatorial; C11 on C10 equatorial; C13 on C15 axial | 1.3
3: C1-S2-C3-C4 -161°; C4-C5-C6-C7 42°; S2 on C3 axial; C6 on C5 equatorial; C11 on C10 equatorial; C13 on C15 axial | 7.3
4: C1-S2-C3-C4 -75°; C4-C5-C6-C7 -163° | 8.6
5: C1-S2-C3-C4 -61°; C4-C5-C6-C7 -149° | 10.0